# Calculated reaction energies (gas phase, 298.15 K, ±0.7 kcal/mol)

| reaction | type | heat of reaction (kcal/mol) | Gibbs energy of reaction (kcal/mol) |
| --- | --- | --- | --- |
| OCC=CC1CCC1 → O=CC=CC1CCC1 + hydrogen ([H][H]) | loss of hydrogen from the alcohol | 13.3 | 4.8 |
| OCC=CC1CCC1 + chlorine (ClCl) → OCC=CC1(Cl)CCC1 + hydrogen chloride (Cl) | chlorination of a saturated carbon | -31.8 | -30.9 |
| COc1ccnc(C(C)C)c1 + chlorine (ClCl) → CC(C)c1cc(OCCl)ccn1 + hydrogen chloride (Cl) | chlorination of a saturated carbon | -29.5 | -28.8 |
| COc1ccnc(C(C)C)c1 + chlorine (ClCl) → COc1ccnc(C(C)C)c1Cl + hydrogen chloride (Cl) | chlorination of the aromatic ring | -26.5 | -25.9 |